Isomers, calculated (isolated molecules, 298.15 K):

C11H18O (±0.01 eV):

isomer: enthalpy above the lowest of these (eV)
C1CC[C@@]23CCC[C@@H]2OC[C@H]3C1: 0.000
C1CC[C@@]23CCC[C@@H]2OC[C@@H]3C1: 0.024
C1CC[C@@]23CCC[C@H]2OC[C@@H]3C1: 1.564
C1CC[C@@]23CCC[C@H]2OC[C@H]3C1: 0.482

C6H8N2O2Si (±0.02 eV):

COC(=O)c1nccc([SiH3])n1: 0.406
CC(=O)Oc1ccnc([SiH3])n1: 0.000

C13H18N2O5S (±0.04 eV):

CC(C)(C)CS(=O)(=O)c1cccc(CN)c1C(=O)[N+](=O)[O-]: 0.969
CCC[C@@]1(N)[C@@H]([C@@H](Oc2ccsc2)[N+](=O)[O-])[C@@H]1C(=O)OC: 1.631
COC(=O)[C@@H]1CCc2oc(O[C@@H](NO)[C@@H]3CCCS3)nc21: 0.000

C10H18NO4P (±0.011 eV):

CP(C)[C@@H]1CCCC[C@H](C(=O)O)[C@@H]1[N+](=O)[O-]: 0.118
CP(C)[C@@H]1CCCC[C@H](C(=O)O)[C@H]1[N+](=O)[O-]: 0.073
CP(C)[C@@H]1CCCC[C@@H](C(=O)O)[C@H]1[N+](=O)[O-]: 0.064
CP(C)[C@@H]1CCCC[C@@H](C(=O)O)[C@@H]1[N+](=O)[O-]: 0.000